# Calculated proton affinities (gas phase, 298.15 K, from a machine-learned potential, ±0.5 kcal/mol)

## CC(=O)Oc1nc(S)c[nH]1

ion formed	atom	proton affinity (kcal/mol)
CC(=O)Oc1[nH]cc(S)[nH+]1	N	225.9
CC(=O)Oc1nc([SH2+])c[nH]1	S	194.3

## CC(=O)CCCCCC(C)(C)C

ion formed	atom	proton affinity (kcal/mol)
CC(=[OH+])CCCCCC(C)(C)C	O	200.7

## C=CCC(=O)N(C)CC(=O)OC

ion formed	atom	proton affinity (kcal/mol)
C=CCC(=[OH+])N(C)CC(=O)OC	O	221.5

## CCN1CCC(C#N)CC1

ion formed	atom	proton affinity (kcal/mol)
CC[NH+]1CCC(C#N)CC1	N	226.5
CCN1CCC(C#[NH+])CC1	N	194.7